Heats of reaction, computed (gas phase, 298.15 K, machine-learned potential, ±0.8 kcal/mol):

{"reaction": "FCc1cccnc1-c1ccccc1 + chlorine, ClCl -> FC(Cl)c1cccnc1-c1ccccc1 + hydrogen chloride, Cl", "type": "chlorination of a saturated carbon", "reaction_enthalpy_kcal_per_mol": -30.2, "delta_g_kcal_per_mol": -29.6}
{"reaction": "FCc1ncccc1-c1ccncc1 + chlorine, ClCl -> FC(Cl)c1ncccc1-c1ccncc1 + hydrogen chloride, Cl", "type": "chlorination of a saturated carbon", "reaction_enthalpy_kcal_per_mol": -28.6, "delta_g_kcal_per_mol": -27.9}
{"reaction": "FCc1ncccc1Cc1ccccc1 + chlorine, ClCl -> FCc1nc(Cl)ccc1Cc1ccccc1 + hydrogen chloride, Cl", "type": "chlorination of the aromatic ring", "reaction_enthalpy_kcal_per_mol": -30.6, "delta_g_kcal_per_mol": -29.9}
{"reaction": "2-(4-fluorophenyl)pyridine, Fc1ccc(-c2ccccn2)cc1 + chlorine, ClCl -> Fc1ccc(-c2cccc(Cl)n2)cc1 + hydrogen chloride, Cl", "type": "chlorination of the aromatic ring", "reaction_enthalpy_kcal_per_mol": -30.9, "delta_g_kcal_per_mol": -30.4}
{"reaction": "3-(4-fluorophenyl)pyridine, Fc1ccc(-c2cccnc2)cc1 + nitric acid, O[N+](=O)[O-] -> O=[N+]([O-])c1cc(F)ccc1-c1cccnc1 + water, O", "type": "nitration of the aromatic ring with nitric acid", "reaction_enthalpy_kcal_per_mol": -24.4, "delta_g_kcal_per_mol": -23.0}
{"reaction": "Fc1cccnc1C(F)(F)F + nitric acid, O[N+](=O)[O-] -> O=[N+]([O-])c1ccnc(C(F)(F)F)c1F + water, O", "type": "nitration of the aromatic ring with nitric acid", "reaction_enthalpy_kcal_per_mol": -19.3, "delta_g_kcal_per_mol": -18.0}